Enthalpies of homolysis of C#CCC=CC(=O)CP(C)C (calculated, isolated molecules, 298.15 K, machine-learned potential, ±2 kJ/mol)

bond: radicals formed; enthalpy of homolysis (kJ/mol)
- C-P: C#CCC=CC([CH2])=O + C[P]C; 286
- C-P: C#CCC=CC(=O)C[P]C + [CH3]; 309
- C-H: C#C[CH]C=CC(=O)CP(C)C + [H]; 321
- C-C: C#CCC=C[C]=O + [CH2]P(C)C; 334
- C-H: C#CCC=CC(=O)[CH]P(C)C + [H]; 369
- C-C: C#C[CH2] + [CH]=CC(=O)CP(C)C; 378
- C-C: [CH]=CCC#C + CP(C)C[C]=O; 407
- C-H: C#CCC=CC(=O)CP([CH2])C + [H]; 410
- C-C: [C]#C + [CH2]C=CC(=O)CP(C)C; 450
- C-H: C#CC[C]=CC(=O)CP(C)C + [H]; 458
- C-H: C#CCC=[C]C(=O)CP(C)C + [H]; 464
- C-H: [C]#CCC=CC(=O)CP(C)C + [H]; 558